# Conformers (computed, isolated molecules, atoms numbered as in the SMILES, hydrogens last, ±0.004 eV)

## Nc1ccc([C@H](CC=O)CCCO)cc1

conformer,shape,energy above the lowest (eV)
1,H16-N1-C2-C3 27°; C4-C5-C6-C7 -109°; C5-C6-C7-C8 162°; C6-C7-C8-O9 -6°; C5-C6-C10-C11 -81°,0.000
2,H16-N1-C2-C3 -155°; C4-C5-C6-C7 -117°; C5-C6-C7-C8 164°; C6-C7-C8-O9 -6°; C5-C6-C10-C11 -62°,0.023
3,H16-N1-C2-C3 156°; C4-C5-C6-C7 -124°; C5-C6-C7-C8 57°; C6-C7-C8-O9 -137°; C5-C6-C10-C11 -60°,0.035
4,H16-N1-C2-C3 26°; C4-C5-C6-C7 -120°; C5-C6-C7-C8 170°; C6-C7-C8-O9 119°; C5-C6-C10-C11 -61°,0.039
5,H16-N1-C2-C3 -27°; C4-C5-C6-C7 -127°; C5-C6-C7-C8 168°; C6-C7-C8-O9 122°; C5-C6-C10-C11 -61°,0.045

## Nc1ccc([C@H](CC=O)CCF)cc1

conformer,shape,energy above the lowest (eV)
1,H15-N1-C2-C3 26°; C4-C5-C6-C7 -127°; C5-C6-C7-C8 57°; C6-C7-C8-O9 -137°; C5-C6-C10-C11 -60°,0.000
2,H15-N1-C2-C3 156°; C4-C5-C6-C7 -126°; C5-C6-C7-C8 169°; C6-C7-C8-O9 121°; C5-C6-C10-C11 -61°,0.010
3,H15-N1-C2-C3 -157°; C4-C5-C6-C7 64°; C5-C6-C7-C8 162°; C6-C7-C8-O9 -6°; C5-C6-C10-C11 -62°,0.022
4,H15-N1-C2-C3 156°; C4-C5-C6-C7 81°; C5-C6-C7-C8 -72°; C6-C7-C8-O9 -7°; C5-C6-C10-C11 -64°,0.044
5,H15-N1-C2-C3 -27°; C4-C5-C6-C7 49°; C5-C6-C7-C8 53°; C6-C7-C8-O9 -137°; C5-C6-C10-C11 -176°,0.053

## Nc1ccc([C@H](C[SiH3])CC=O)cc1

conformer,shape,energy above the lowest (eV)
1,H14-N1-C2-C3 -28°; C4-C5-C6-C7 62°; C5-C6-C7-Si8 56°; C5-C6-C9-C10 -166°; C6-C9-C10-O11 7°,0.000
2,H14-N1-C2-C3 -157°; C4-C5-C6-C7 57°; C5-C6-C7-Si8 55°; C5-C6-C9-C10 -70°; C6-C9-C10-O11 -14°,0.015
3,H14-N1-C2-C3 157°; C4-C5-C6-C7 -114°; C5-C6-C7-Si8 55°; C5-C6-C9-C10 -172°; C6-C9-C10-O11 -123°,0.030
4,H14-N1-C2-C3 156°; C4-C5-C6-C7 -82°; C5-C6-C7-Si8 -53°; C5-C6-C9-C10 -163°; C6-C9-C10-O11 4°,0.051
5,H14-N1-C2-C3 27°; C4-C5-C6-C7 65°; C5-C6-C7-Si8 172°; C5-C6-C9-C10 -56°; C6-C9-C10-O11 136°,0.066

## Nc1ccc(C[C@H](Br)CC=O)cc1

conformer,shape,energy above the lowest (eV)
1,H14-N1-C2-C3 -155°; C4-C5-C6-C7 -84°; C5-C6-C7-Br8 76°; C6-C7-C9-C10 -66°; C7-C9-C10-O11 -6°,0.000
2,H14-N1-C2-C3 -157°; C4-C5-C6-C7 72°; C5-C6-C7-Br8 -175°; C6-C7-C9-C10 -165°; C7-C9-C10-O11 15°,0.015
3,H14-N1-C2-C3 27°; C4-C5-C6-C7 -78°; C5-C6-C7-Br8 -69°; C6-C7-C9-C10 -73°; C7-C9-C10-O11 -5°,0.016
4,H14-N1-C2-C3 -156°; C4-C5-C6-C7 -96°; C5-C6-C7-Br8 -170°; C6-C7-C9-C10 63°; C7-C9-C10-O11 -94°,0.022
5,H14-N1-C2-C3 -156°; C4-C5-C6-C7 -104°; C5-C6-C7-Br8 179°; C6-C7-C9-C10 58°; C7-C9-C10-O11 -11°,0.042

## Nc1ccc(C[C@H](CC=O)C2CC2)cc1

conformer,shape,energy above the lowest (eV)
1,H16-N1-C2-C3 -156°; C4-C5-C6-C7 -90°; C5-C6-C7-C8 65°; C6-C7-C8-C9 65°; C7-C8-C9-O10 -116°,0.000
2,H16-N1-C2-C3 -27°; C4-C5-C6-C7 -72°; C5-C6-C7-C8 -64°; C6-C7-C8-C9 172°; C7-C8-C9-O10 125°,0.009
3,H16-N1-C2-C3 157°; C4-C5-C6-C7 -73°; C5-C6-C7-C8 -60°; C6-C7-C8-C9 75°; C7-C8-C9-O10 -149°,0.023
4,H16-N1-C2-C3 -156°; C4-C5-C6-C7 -101°; C5-C6-C7-C8 -174°; C6-C7-C8-C9 173°; C7-C8-C9-O10 126°,0.035
5,H16-N1-C2-C3 28°; C4-C5-C6-C7 -99°; C5-C6-C7-C8 -173°; C6-C7-C8-C9 66°; C7-C8-C9-O10 -125°,0.037

## Nc1ccc(C[C@H](CC=O)C2CCC2)cc1

conformer,shape,energy above the lowest (eV)
1,H17-N1-C2-C3 26°; C4-C5-C6-C7 -89°; C5-C6-C7-C8 62°; C6-C7-C8-C9 66°; C7-C8-C9-O10 -119°,0.000
2,H17-N1-C2-C3 -156°; C4-C5-C6-C7 -73°; C5-C6-C7-C8 -64°; C6-C7-C8-C9 168°; C7-C8-C9-O10 128°,0.014
3,H17-N1-C2-C3 28°; C4-C5-C6-C7 -69°; C5-C6-C7-C8 -53°; C6-C7-C8-C9 81°; C7-C8-C9-O10 62°,0.033
4,H17-N1-C2-C3 156°; C4-C5-C6-C7 69°; C5-C6-C7-C8 -176°; C6-C7-C8-C9 64°; C7-C8-C9-O10 -128°,0.044
5,H17-N1-C2-C3 27°; C4-C5-C6-C7 72°; C5-C6-C7-C8 -167°; C6-C7-C8-C9 74°; C7-C8-C9-O10 5°,0.054